# Geometry of C[C@H](C(N)=O)[C@H]1CCCCN1, C8H16N2O (calculated, gas phase, Å, at the energy minimum)

27
C[C@H](C(N)=O)[C@H]1CCCCN1
N 1.329 0.343 -0.317
H -2.393 0.787 1.636
C 0.209 -2.272 0.115
H -1.028 -0.847 -0.916
C 2.207 -0.825 -0.237
C -0.655 -1.016 0.097
H 2.125 -2.929 -0.654
C -0.677 1.506 0.528
H -0.359 -3.126 -0.254
H -1.099 1.462 2.641
H -1.521 -1.137 0.747
H 2.549 -0.995 0.795
H 1.197 -1.926 -1.767
H 0.242 1.229 -1.838
H 1.846 1.162 -0.015
H 0.037 2.333 0.617
C -1.428 1.731 -0.786
C 0.144 0.205 0.540
H 0.455 0.038 1.583
H -1.142 1.718 -2.782
N -0.654 1.694 -1.904
H -2.170 2.521 1.708
O -2.621 1.970 -0.818
H 0.496 -2.500 1.146
C -1.641 1.572 1.702
C 1.468 -2.061 -0.717
H 3.086 -0.635 -0.851

Rotational constants (GHz): 1.887, 0.734, 0.683